**Calculated bonds broken and formed (gas phase, 298.15 K, bond dissociation enthalpies in kJ/mol, machine-learned potential, ±2 kJ/mol)**

O=NC(CO)CCO + hydrogen fluoride (F) → OCF + CC(CO)N=O: ΔH 20.2 kJ/mol
  broken: C-C in O=NC(CO)CCO 357.0, F-H in hydrogen fluoride (F) 570.3
  formed: C-F in OCF 487.8, C-H in CC(CO)N=O 419.3

O=NC(O)CCCO + hydrogen sulfide (S) → O=NC(O)CS + ethanol (CCO): ΔH 22.7 kJ/mol
  broken: C-C in O=NC(O)CCCO 381.1, S-H in hydrogen sulfide (S) 380.5
  formed: C-S in O=NC(O)CS 312.6, C-H in ethanol (CCO) 426.3